Conformers of C[C@H]1C[C@@H](P(C)C)[C@@H](S(=O)(=O)c2nccnc2N)C1 (computed, isolated molecules, atoms numbered as in the SMILES, hydrogens last, ±0.4 kJ/mol):

conformer: shape | energy above the lowest (kJ/mol)
1: C3-C4-P5-C6 -157°; C4-C8-S9-O10 172°; C8-S9-C12-N13 -51°; N16-C17-N18-H36 12°; hydrogen bond N18-H···O11 1.96 Å | 0.0
2: C3-C4-P5-C6 -81°; C4-C8-S9-O10 170°; C8-S9-C12-N13 -43°; N16-C17-N18-H36 165°; hydrogen bond N18-H···O11 1.98 Å | 2.4
3: C3-C4-P5-C6 -158°; C4-C8-S9-O10 166°; C8-S9-C12-N13 54°; N16-C17-N18-H36 -13°; hydrogen bond N18-H···O11 1.95 Å | 2.7
4: C3-C4-P5-C6 -166°; C4-C8-S9-O10 61°; C8-S9-C12-N13 48°; N16-C17-N18-H36 -170°; hydrogen bond N18-H···O10 1.96 Å | 4.2
5: C3-C4-P5-C6 -63°; C4-C8-S9-O10 65°; C8-S9-C12-N13 45°; N16-C17-N18-H36 -10°; hydrogen bond N18-H···O10 1.97 Å | 10.0